**Calculated weakest bonds of unstable molecules (isolated molecules, 298.15 K, from a machine-learned potential, ±0.5 kcal/mol)**

| molecule | weakest bond | bond dissociation enthalpy (kcal/mol) |
| --- | --- | --- |
| CS(=O)(=O)C=COO | O-O | 27.5 |
| C=C(C)CC(=O)OOC(C)=O | O-O | 35.2 |
| CCC1CCCC(OOC)C1 | O-O | 39.1 |
| OOCC=Cc1ccc(C(F)(F)F)cc1 | O-O | 44.3 |
| CC(=O)OC1CN([N+](=O)[O-])CCO1 | N-N | 46.7 |
| NCCCCN[N+](=O)[O-] | N-N | 54.7 |
| COOC(=O)COc1ccccc1 | O-O | 37.6 |